Computed enthalpies of homolysis (gas phase, 298.15 K, from a machine-learned potential, ±0.5 kcal/mol)

O=C(S)C[SiH3]

bond: radicals formed | enthalpy of homolysis (kcal/mol)
C-S: O=[C]C[SiH3] + sulfanyl radical ([SH]) | 73.3
C-C: O=[C]S + [CH2][SiH3] | 79.5
C-Si: [CH2]C(=O)S + [SiH3] | 82.1
S-H: O=C([S])C[SiH3] + hydrogen atom ([H]) | 87.7
C-H: O=C(S)[CH][SiH3] + hydrogen atom ([H]) | 94.3
Si-H: O=C(S)C[SiH2] + hydrogen atom ([H]) | 93.0

C#CCC(=O)SCCC

C-C: [C]#C + [CH2]C(=O)SCCC | 117.2
C-C: C#C[CH2] + CCCS[C]=O | 68.7
C-S: C#CC[C]=O + CCC[S] | 75.7
C-S: C#CCC(=O)[S] + [CH2]CC | 76.4
C-C: C#CCC(=O)S[CH2] + ethyl radical ([CH2]C) | 84.2
C-C: C#CCC(=O)SC[CH2] + methyl radical ([CH3]) | 89.3
C-H: [C]#CCC(=O)SCCC + hydrogen atom ([H]) | 133.7
C-H: C#C[CH]C(=O)SCCC + hydrogen atom ([H]) | 84.5
C-H: C#CCC(=O)S[CH]CC + hydrogen atom ([H]) | 95.6
C-H: C#CCC(=O)SC[CH]C + hydrogen atom ([H]) | 97.8
C-H: C#CCC(=O)SCC[CH2] + hydrogen atom ([H]) | 101.8

C#CCCC(=O)SC

C-C: [C]#C + [CH2]CC(=O)SC | 125.0
C-C: C#C[CH2] + [CH2]C(=O)SC | 73.5
C-C: C#CC[CH2] + CS[C]=O | 83.5
C-S: C#CCC[C]=O + C[S] | 75.1
C-S: C#CCCC(=O)[S] + methyl radical ([CH3]) | 77.7
C-H: [C]#CCCC(=O)SC + hydrogen atom ([H]) | 133.3
C-H: C#C[CH]CC(=O)SC + hydrogen atom ([H]) | 89.7
C-H: C#CC[CH]C(=O)SC + hydrogen atom ([H]) | 93.5
C-H: C#CCCC(=O)S[CH2] + hydrogen atom ([H]) | 95.7

C#CCCSC(C)=O

C-C: [C]#C + [CH2]CSC(C)=O | 124.1
C-C: C#C[CH2] + [CH2]SC(C)=O | 72.9
C-S: C#CC[CH2] + CC(=O)[S] | 78.3
C-S: C#CCC[S] + acetyl radical (C[C]=O) | 75.7
C-C: C#CCCS[C]=O + methyl radical ([CH3]) | 83.5
C-H: [C]#CCCSC(C)=O + hydrogen atom ([H]) | 133.3
C-H: C#C[CH]CSC(C)=O + hydrogen atom ([H]) | 88.7
C-H: C#CC[CH]SC(C)=O + hydrogen atom ([H]) | 96.4
C-H: C#CCCSC([CH2])=O + hydrogen atom ([H]) | 97.0

C#CCSC(=O)CCC

C-C: [C]#C + [CH2]SC(=O)CCC | 116.7
C-S: C#C[CH2] + CCCC(=O)[S] | 64.0
C-S: C#CC[S] + CCC[C]=O | 76.0
C-C: C#CCS[C]=O + [CH2]CC | 83.4
C-C: C#CCSC([CH2])=O + ethyl radical ([CH2]C) | 84.5
C-C: C#CCSC(=O)C[CH2] + methyl radical ([CH3]) | 90.2
C-H: [C]#CCSC(=O)CCC + hydrogen atom ([H]) | 133.5
C-H: C#C[CH]SC(=O)CCC + hydrogen atom ([H]) | 84.4
C-H: C#CCSC(=O)[CH]CC + hydrogen atom ([H]) | 92.6
C-H: C#CCSC(=O)C[CH]C + hydrogen atom ([H]) | 98.9
C-H: C#CCSC(=O)CC[CH2] + hydrogen atom ([H]) | 101.8

C#CCSC(C)=O

C-C: [C]#C + [CH2]SC(C)=O | 116.6
C-S: C#C[CH2] + CC(=O)[S] | 63.9
C-S: C#CC[S] + acetyl radical (C[C]=O) | 75.6
C-C: C#CCS[C]=O + methyl radical ([CH3]) | 83.6
C-H: [C]#CCSC(C)=O + hydrogen atom ([H]) | 133.6
C-H: C#C[CH]SC(C)=O + hydrogen atom ([H]) | 84.4
C-H: C#CCSC([CH2])=O + hydrogen atom ([H]) | 97.1